Relaxed molecules, calculated positions (Å). Atoms in the order of the SMILES, hydrogens last

C=C(C)/C(O)=C/C(=O)CC(N)=O:

Positions:
C1 0.248 -0.398 3.712
C2 -0.416 -0.357 2.550
C3 -1.914 -0.331 2.481
C4 0.340 -0.334 1.290
O5 1.658 -0.359 1.412
C6 -0.264 -0.285 0.060
C7 0.515 -0.259 -1.144
O8 1.761 -0.269 -1.128
C9 -0.208 -0.231 -2.469
C10 0.133 0.962 -3.359
N11 1.454 1.217 -3.501
O12 -0.741 1.584 -3.929
H13 1.327 -0.414 3.735
H14 -0.287 -0.414 4.650
H15 -2.300 -1.189 1.931
H16 -2.333 -0.353 3.484
H17 -2.272 0.570 1.982
H18 2.022 -0.332 0.491
H19 -1.338 -0.262 -0.009
H20 0.080 -1.135 -3.010
H21 -1.285 -0.231 -2.337
H22 1.712 2.039 -4.014
H23 2.109 0.780 -2.876

COc1nccc(C#N)n1:

Positions:
C1 -0.147 -2.540 -0.978
O2 0.967 -1.662 -0.796
C3 0.706 -0.465 -0.287
N4 1.790 0.309 -0.139
C5 1.570 1.512 0.366
C6 0.301 1.965 0.728
C7 -0.730 1.068 0.526
C8 -2.088 1.427 0.865
N9 -3.164 1.742 1.148
N10 -0.549 -0.156 0.018
H11 -0.868 -2.105 -1.666
H12 0.277 -3.447 -1.390
H13 -0.637 -2.739 -0.029
H14 2.438 2.145 0.492
H15 0.134 2.947 1.140